Calculated positions (bohr), molecules relaxed and distorted. Atoms in the order of the SMILES, hydrogens last

**N#C[C@@](N)(CC(F)(F)F)C(N)=O**

0.0611 hartree higher:
atom x y z
N1 -5.200 3.224 0.198
C2 -3.408 2.014 0.007
C3 -0.949 0.632 -0.173
N4 0.712 2.116 -1.939
C5 0.117 0.315 2.466
C6 2.897 -0.500 2.609
F7 4.507 1.351 2.254
F8 3.287 -1.439 4.930
F9 3.279 -2.266 0.935
C10 -1.528 -2.046 -1.169
N11 -1.187 -1.830 -3.861
O12 -2.330 -3.582 0.093
H13 0.758 3.955 -1.504
H14 2.523 1.454 -1.973
H15 -1.152 -1.053 3.482
H16 0.066 2.082 3.347
H17 -1.975 -3.631 -4.755
H18 -0.743 -0.505 -4.826

Relaxed:
atom x y z
N1 -5.138 3.231 0.140
C2 -3.284 2.090 -0.041
C3 -0.877 0.699 -0.216
N4 0.733 2.091 -1.973
C5 0.101 0.358 2.504
C6 2.810 -0.522 2.634
F7 4.441 1.380 2.205
F8 3.353 -1.460 4.903
F9 3.325 -2.308 0.914
C10 -1.562 -1.947 -1.319
N11 -1.293 -2.110 -3.836
O12 -2.316 -3.620 0.051
H13 0.815 3.937 -1.491
H14 2.518 1.401 -1.925
H15 -1.069 -1.050 3.435
H16 -0.017 2.131 3.539
H17 -1.826 -3.709 -4.704
H18 -0.715 -0.591 -4.817

**COC(=O)/C=C\[C@@H]1C[C@@H]1c1ccc(C)cc1**

Relaxed:
atom x y z
C1 9.289 -3.984 4.311
O2 7.373 -4.073 2.412
C3 5.151 -3.039 3.113
O4 4.821 -2.120 5.179
C5 3.318 -3.216 1.026
C6 0.916 -2.414 1.129
C7 -0.392 -1.237 3.264
C8 -3.189 -1.785 3.567
C9 -2.385 0.773 2.707
C10 -2.839 1.658 0.072
C11 -1.140 3.342 -1.047
C12 -1.516 4.206 -3.490
C13 -3.603 3.416 -4.907
C14 -3.973 4.337 -7.569
C15 -5.296 1.751 -3.785
C16 -4.924 0.881 -1.327
H17 8.670 -4.975 6.002
H18 9.723 -2.037 4.802
H19 10.924 -4.905 3.489
H20 4.026 -4.065 -0.690
H21 -0.207 -2.653 -0.570
H22 0.699 -0.983 4.962
H23 -3.894 -2.009 5.467
H24 -4.026 -3.027 2.181
H25 -2.444 2.250 4.121
H26 0.500 3.956 0.011
H27 -0.173 5.506 -4.323
H28 -5.770 3.691 -8.330
H29 -2.474 3.647 -8.799
H30 -3.943 6.394 -7.649
H31 -6.933 1.122 -4.839
H32 -6.279 -0.401 -0.492

0.0139 hartree higher:
atom x y z
C1 9.289 -3.984 4.311
O2 7.373 -4.073 2.412
C3 5.151 -3.039 3.113
O4 4.821 -2.120 5.179
C5 3.318 -3.216 1.026
C6 0.916 -2.414 1.129
C7 -0.392 -1.237 3.264
C8 -3.189 -1.785 3.567
C9 -2.385 0.773 2.707
C10 -2.839 1.658 0.072
C11 -1.140 3.342 -1.047
C12 -1.651 4.077 -3.407
C13 -3.603 3.416 -4.907
C14 -3.973 4.337 -7.569
C15 -5.296 1.751 -3.785
C16 -4.924 0.881 -1.327
H17 8.670 -4.975 6.002
H18 9.723 -2.037 4.802
H19 10.924 -4.905 3.489
H20 4.026 -4.065 -0.690
H21 -0.207 -2.653 -0.570
H22 0.699 -0.983 4.962
H23 -3.894 -2.009 5.467
H24 -4.026 -3.027 2.181
H25 -2.444 2.250 4.121
H26 0.500 3.956 0.011
H27 -0.173 5.506 -4.323
H28 -5.770 3.691 -8.330
H29 -2.474 3.647 -8.799
H30 -3.943 6.394 -7.649
H31 -6.933 1.122 -4.839
H32 -6.279 -0.401 -0.492

**N[C@@](O)(CCF)CC(=O)O**

0.0290 hartree higher:
atom x y z
N1 1.996 -0.361 3.342
C2 1.146 -0.876 0.811
O3 2.690 -2.864 0.141
C4 -1.634 -1.660 0.891
C5 -3.394 0.311 1.979
F6 -5.839 -0.650 1.975
C7 1.595 1.524 -0.747
C8 0.856 1.260 -3.474
O9 0.790 -0.694 -4.655
O10 0.294 3.494 -4.532
H11 3.883 -0.046 3.319
H12 1.717 -1.919 4.417
H13 2.164 -3.022 -1.980
H14 -1.757 -3.375 2.029
H15 -2.252 -2.149 -1.011
H16 -3.426 2.036 0.853
H17 -2.903 0.782 3.919
H18 0.633 3.143 0.075
H19 3.618 1.937 -0.720
H20 -0.085 3.162 -6.287

Relaxed:
atom x y z
N1 1.996 -0.361 3.342
C2 1.146 -0.876 0.811
O3 2.601 -2.890 -0.212
C4 -1.634 -1.660 0.891
C5 -3.394 0.311 1.979
F6 -5.839 -0.650 1.975
C7 1.595 1.524 -0.747
C8 0.856 1.260 -3.474
O9 0.790 -0.694 -4.655
O10 0.294 3.494 -4.532
H11 3.883 -0.046 3.319
H12 1.717 -1.919 4.417
H13 2.164 -3.022 -1.980
H14 -1.757 -3.375 2.029
H15 -2.252 -2.149 -1.011
H16 -3.426 2.036 0.853
H17 -2.903 0.782 3.919
H18 0.633 3.143 0.075
H19 3.618 1.937 -0.720
H20 -0.085 3.162 -6.287

**C/N=C(/CCl)CP(C)C**

0.1452 hartree higher:
atom x y z
C1 3.460 -2.739 -2.458
N2 3.131 -2.811 0.253
C3 1.226 -2.155 1.473
C4 1.309 -2.391 4.305
Cl5 -0.753 -4.251 5.446
C6 -0.977 -1.150 0.387
P7 -1.528 2.546 1.037
C8 0.647 3.787 -1.289
C9 -4.271 3.121 -0.658
H10 3.095 -0.521 -3.353
H11 5.131 -3.538 -3.285
H12 1.510 -3.651 -3.101
H13 0.907 -0.589 4.906
H14 3.079 -3.121 4.695
H15 -1.175 -1.464 -1.981
H16 -2.584 -2.003 1.428
H17 2.692 3.120 -0.894
H18 0.269 3.106 -2.986
H19 0.835 5.937 -1.300
H20 -6.026 1.674 0.291
H21 -4.385 2.127 -2.776
H22 -4.829 4.889 -0.684

Relaxed:
atom x y z
C1 3.227 -2.729 -2.465
N2 3.209 -2.797 0.285
C3 1.246 -2.062 1.470
C4 1.386 -2.185 4.304
Cl5 -0.931 -4.335 5.527
C6 -1.157 -1.035 0.360
P7 -1.515 2.397 1.005
C8 0.731 3.665 -1.315
C9 -4.472 2.907 -0.733
H10 3.085 -0.802 -3.182
H11 4.995 -3.533 -3.127
H12 1.675 -3.830 -3.264
H13 0.983 -0.364 5.166
H14 3.231 -2.878 4.864
H15 -1.282 -1.391 -1.665
H16 -2.756 -1.955 1.286
H17 2.650 3.153 -0.769
H18 0.354 2.968 -3.219
H19 0.603 5.720 -1.320
H20 -6.029 2.018 0.279
H21 -4.380 2.138 -2.644
H22 -4.853 4.928 -0.841